## Enthalpies of homolysis of CCC(C)(C)c1ccncc1 (computed, gas phase, 298.15 K, ±0.02 eV)

| bond | radicals formed | enthalpy of homolysis (eV) |
| --- | --- | --- |
| C-C | methyl radical, [CH3] + [CH2]C(C)(C)c1ccncc1 | 3.911 |
| C-C | ethyl radical, [CH2]C + C[C](C)c1ccncc1 | 3.249 |
| C-C | CC[C](C)c1ccncc1 + methyl radical, [CH3] | 3.295 |
| C-C | CC[C](C)C + [c]1ccncc1 | 4.294 |
| C-H | [CH2]CC(C)(C)c1ccncc1 + hydrogen atom, [H] | 4.381 |
| C-H | C[CH]C(C)(C)c1ccncc1 + hydrogen atom, [H] | 4.287 |
| C-H | [CH2]C(C)(CC)c1ccncc1 + hydrogen atom, [H] | 4.434 |
| C-H | CCC(C)(C)c1[c]cncc1 + hydrogen atom, [H] | 4.855 |
| C-H | CCC(C)(C)c1c[c]ncc1 + hydrogen atom, [H] | 4.642 |